## Calculated bond strengths (isolated molecules, 298.15 K, machine-learned potential, ±0.02 eV)

### CC(=O)OC1CC(=O)N1

{"bond": "C-O", "radicals_formed": "CC([O])=O + O=C1C[CH]N1", "bond_dissociation_enthalpy_ev": 4.011}
{"bond": "C-C", "radicals_formed": "[CH3] (methyl radical) + O=[C]OC1CC(=O)N1", "bond_dissociation_enthalpy_ev": 4.153}
{"bond": "C-H", "radicals_formed": "[CH2]C(=O)OC1CC(=O)N1 + [H] (hydrogen atom)", "bond_dissociation_enthalpy_ev": 4.274}
{"bond": "C-O", "radicals_formed": "C[C]=O (acetyl radical) + [O]C1CC(=O)N1", "bond_dissociation_enthalpy_ev": 4.307}
{"bond": "C-H", "radicals_formed": "CC(=O)O[C]1CC(=O)N1 + [H] (hydrogen atom)", "bond_dissociation_enthalpy_ev": 4.358}
{"bond": "C-H", "radicals_formed": "CC(=O)OC1[CH]C(=O)N1 + [H] (hydrogen atom)", "bond_dissociation_enthalpy_ev": 4.441}
{"bond": "N-H", "radicals_formed": "CC(=O)OC1CC(=O)[N]1 + [H] (hydrogen atom)", "bond_dissociation_enthalpy_ev": 4.913}

### CC(C)(C)C1CC(=O)N1

{"bond": "C-C", "radicals_formed": "[CH3] (methyl radical) + C[C](C)C1CC(=O)N1", "bond_dissociation_enthalpy_ev": 3.769}
{"bond": "C-C", "radicals_formed": "C[C](C)C (tert-butyl radical) + O=C1C[CH]N1", "bond_dissociation_enthalpy_ev": 3.774}
{"bond": "C-H", "radicals_formed": "CC(C)(C)[C]1CC(=O)N1 + [H] (hydrogen atom)", "bond_dissociation_enthalpy_ev": 4.208}
{"bond": "C-H", "radicals_formed": "CC(C)(C)C1[CH]C(=O)N1 + [H] (hydrogen atom)", "bond_dissociation_enthalpy_ev": 4.351}
{"bond": "C-H", "radicals_formed": "[CH2]C(C)(C)C1CC(=O)N1 + [H] (hydrogen atom)", "bond_dissociation_enthalpy_ev": 4.436}
{"bond": "N-H", "radicals_formed": "CC(C)(C)C1CC(=O)[N]1 + [H] (hydrogen atom)", "bond_dissociation_enthalpy_ev": 4.685}

### CC(C)(C)C1CNC1=O

{"bond": "C-C", "radicals_formed": "[CH3] (methyl radical) + C[C](C)C1CNC1=O", "bond_dissociation_enthalpy_ev": 3.775}
{"bond": "C-C", "radicals_formed": "C[C](C)C (tert-butyl radical) + O=C1[CH]CN1", "bond_dissociation_enthalpy_ev": 3.853}
{"bond": "C-H", "radicals_formed": "CC(C)(C)C1[CH]NC1=O + [H] (hydrogen atom)", "bond_dissociation_enthalpy_ev": 4.232}
{"bond": "C-H", "radicals_formed": "CC(C)(C)[C]1CNC1=O + [H] (hydrogen atom)", "bond_dissociation_enthalpy_ev": 4.255}
{"bond": "C-H", "radicals_formed": "[CH2]C(C)(C)C1CNC1=O + [H] (hydrogen atom)", "bond_dissociation_enthalpy_ev": 4.438}
{"bond": "N-H", "radicals_formed": "CC(C)(C)C1C[N]C1=O + [H] (hydrogen atom)", "bond_dissociation_enthalpy_ev": 4.697}

### CC(C)C1C(=O)NC1F

{"bond": "C-C", "radicals_formed": "[CH3] (methyl radical) + C[CH]C1C(=O)NC1F", "bond_dissociation_enthalpy_ev": 3.828}
{"bond": "C-C", "radicals_formed": "C[CH]C (isopropyl radical) + O=C1[CH]C(F)N1", "bond_dissociation_enthalpy_ev": 3.948}
{"bond": "C-H", "radicals_formed": "C[C](C)C1C(=O)NC1F + [H] (hydrogen atom)", "bond_dissociation_enthalpy_ev": 4.192}
{"bond": "C-H", "radicals_formed": "CC(C)[C]1C(=O)NC1F + [H] (hydrogen atom)", "bond_dissociation_enthalpy_ev": 4.280}
{"bond": "C-H", "radicals_formed": "CC(C)C1[C](F)NC1=O + [H] (hydrogen atom)", "bond_dissociation_enthalpy_ev": 4.393}
{"bond": "C-H", "radicals_formed": "[CH2]C(C)C1C(=O)NC1F + [H] (hydrogen atom)", "bond_dissociation_enthalpy_ev": 4.437}
{"bond": "N-H", "radicals_formed": "CC(C)C1C(=O)[N]C1F + [H] (hydrogen atom)", "bond_dissociation_enthalpy_ev": 4.806}
{"bond": "C-F", "radicals_formed": "CC(C)C1[CH]NC1=O + [F] (fluorine atom)", "bond_dissociation_enthalpy_ev": 5.058}

### CC(C)C1CC(=O)N1

{"bond": "C-C", "radicals_formed": "C[CH]C (isopropyl radical) + O=C1C[CH]N1", "bond_dissociation_enthalpy_ev": 3.843}
{"bond": "C-C", "radicals_formed": "[CH3] (methyl radical) + C[CH]C1CC(=O)N1", "bond_dissociation_enthalpy_ev": 3.850}
{"bond": "C-H", "radicals_formed": "C[C](C)C1CC(=O)N1 + [H] (hydrogen atom)", "bond_dissociation_enthalpy_ev": 4.208}
{"bond": "C-H", "radicals_formed": "CC(C)[C]1CC(=O)N1 + [H] (hydrogen atom)", "bond_dissociation_enthalpy_ev": 4.225}
{"bond": "C-H", "radicals_formed": "CC(C)C1[CH]C(=O)N1 + [H] (hydrogen atom)", "bond_dissociation_enthalpy_ev": 4.383}
{"bond": "C-H", "radicals_formed": "[CH2]C(C)C1CC(=O)N1 + [H] (hydrogen atom)", "bond_dissociation_enthalpy_ev": 4.422}
{"bond": "N-H", "radicals_formed": "CC(C)C1CC(=O)[N]1 + [H] (hydrogen atom)", "bond_dissociation_enthalpy_ev": 4.699}

### CC1C(=O)NC1C(N)=O

{"bond": "C-C", "radicals_formed": "CC1[CH]NC1=O + N[C]=O", "bond_dissociation_enthalpy_ev": 3.762}
{"bond": "C-H", "radicals_formed": "CC1[C](C(N)=O)NC1=O + [H] (hydrogen atom)", "bond_dissociation_enthalpy_ev": 3.948}
{"bond": "C-C", "radicals_formed": "[CH3] (methyl radical) + NC(=O)C1[CH]C(=O)N1", "bond_dissociation_enthalpy_ev": 3.949}
{"bond": "C-H", "radicals_formed": "C[C]1C(=O)NC1C(N)=O + [H] (hydrogen atom)", "bond_dissociation_enthalpy_ev": 4.137}
{"bond": "C-N", "radicals_formed": "CC1C(=O)NC1[C]=O + [NH2] (amino radical)", "bond_dissociation_enthalpy_ev": 4.389}
{"bond": "C-H", "radicals_formed": "[CH2]C1C(=O)NC1C(N)=O + [H] (hydrogen atom)", "bond_dissociation_enthalpy_ev": 4.429}
{"bond": "N-H", "radicals_formed": "CC1C(=O)[N]C1C(N)=O + [H] (hydrogen atom)", "bond_dissociation_enthalpy_ev": 4.660}
{"bond": "N-H", "radicals_formed": "CC1C(=O)NC1C([NH])=O + [H] (hydrogen atom)", "bond_dissociation_enthalpy_ev": 4.944}

### CC1C(=O)NC1CCl

{"bond": "C-Cl", "radicals_formed": "[CH2]C1NC(=O)C1C + [Cl] (chlorine atom)", "bond_dissociation_enthalpy_ev": 3.648}
{"bond": "C-C", "radicals_formed": "CC1[CH]NC1=O + [CH2]Cl", "bond_dissociation_enthalpy_ev": 3.836}
{"bond": "C-C", "radicals_formed": "[CH3] (methyl radical) + O=C1[CH]C(CCl)N1", "bond_dissociation_enthalpy_ev": 3.980}
{"bond": "C-H", "radicals_formed": "CC1[C](CCl)NC1=O + [H] (hydrogen atom)", "bond_dissociation_enthalpy_ev": 4.151}
{"bond": "C-H", "radicals_formed": "C[C]1C(=O)NC1CCl + [H] (hydrogen atom)", "bond_dissociation_enthalpy_ev": 4.217}
{"bond": "C-H", "radicals_formed": "CC1C(=O)NC1[CH]Cl + [H] (hydrogen atom)", "bond_dissociation_enthalpy_ev": 4.251}
{"bond": "C-H", "radicals_formed": "[CH2]C1C(=O)NC1CCl + [H] (hydrogen atom)", "bond_dissociation_enthalpy_ev": 4.388}
{"bond": "N-H", "radicals_formed": "CC1C(=O)[N]C1CCl + [H] (hydrogen atom)", "bond_dissociation_enthalpy_ev": 4.731}

### CC1C(=O)NC1CF

{"bond": "C-C", "radicals_formed": "CC1[CH]NC1=O + [CH2]F", "bond_dissociation_enthalpy_ev": 3.954}
{"bond": "C-C", "radicals_formed": "[CH3] (methyl radical) + O=C1[CH]C(CF)N1", "bond_dissociation_enthalpy_ev": 3.980}
{"bond": "C-H", "radicals_formed": "CC1[C](CF)NC1=O + [H] (hydrogen atom)", "bond_dissociation_enthalpy_ev": 4.211}
{"bond": "C-H", "radicals_formed": "C[C]1C(=O)NC1CF + [H] (hydrogen atom)", "bond_dissociation_enthalpy_ev": 4.221}
{"bond": "C-H", "radicals_formed": "CC1C(=O)NC1[CH]F + [H] (hydrogen atom)", "bond_dissociation_enthalpy_ev": 4.325}
{"bond": "C-H", "radicals_formed": "[CH2]C1C(=O)NC1CF + [H] (hydrogen atom)", "bond_dissociation_enthalpy_ev": 4.389}
{"bond": "N-H", "radicals_formed": "CC1C(=O)[N]C1CF + [H] (hydrogen atom)", "bond_dissociation_enthalpy_ev": 4.746}
{"bond": "C-F", "radicals_formed": "[CH2]C1NC(=O)C1C + [F] (fluorine atom)", "bond_dissociation_enthalpy_ev": 4.843}